**Conformers, computed (isolated molecules, atoms numbered as in the SMILES, hydrogens last, from a machine-learned potential, ±0.1 kcal/mol)**

**COCC[P@@H][S@@](C)=O**

| conformer | shape | ΔE (kcal/mol) |
| --- | --- | --- |
| 1 | C1-O2-C3-C4 -77°; O2-C3-C4-P5 -66°; C3-C4-P5-S6 102°; C4-P5-S6-C7 -97° | 0.00 |
| 2 | C1-O2-C3-C4 175°; O2-C3-C4-P5 -63°; C3-C4-P5-S6 -87°; C4-P5-S6-C7 -86° | 1.09 |
| 3 | C1-O2-C3-C4 67°; O2-C3-C4-P5 57°; C3-C4-P5-S6 -135°; C4-P5-S6-C7 -80° | 1.18 |
| 4 | C1-O2-C3-C4 178°; O2-C3-C4-P5 44°; C3-C4-P5-S6 73°; C4-P5-S6-C7 -96° | 1.19 |
| 5 | C1-O2-C3-C4 179°; O2-C3-C4-P5 -61°; C3-C4-P5-S6 -62°; C4-P5-S6-C7 -167° | 2.19 |

**COCC[P@@H][S@](C)=O**

| conformer | shape | ΔE (kcal/mol) |
| --- | --- | --- |
| 1 | C1-O2-C3-C4 171°; O2-C3-C4-P5 -62°; C3-C4-P5-S6 -68°; C4-P5-S6-C7 172° | 0.00 |
| 2 | C1-O2-C3-C4 -177°; O2-C3-C4-P5 60°; C3-C4-P5-S6 77°; C4-P5-S6-C7 159° | 0.14 |
| 3 | C1-O2-C3-C4 -178°; O2-C3-C4-P5 -172°; C3-C4-P5-S6 -58°; C4-P5-S6-C7 175° | 0.48 |
| 4 | C1-O2-C3-C4 178°; O2-C3-C4-P5 175°; C3-C4-P5-S6 80°; C4-P5-S6-C7 162° | 0.62 |
| 5 | C1-O2-C3-C4 75°; O2-C3-C4-P5 176°; C3-C4-P5-S6 80°; C4-P5-S6-C7 158° | 1.07 |

**c1nnc(C[C@@H]2CSC[C@H]3CNCS[C@@H]32)o1**

| conformer | shape | ΔE (kcal/mol) |
| --- | --- | --- |
| 1 | N3-C4-C5-C6 -4°; C4-C5-C6-C7 -70°; C5 on C6 axial; C11 on C10 equatorial; S14 on C15 equatorial; C9 on C10 equatorial; C6 on C15 equatorial | 0.00 |
| 2 | N3-C4-C5-C6 99°; C4-C5-C6-C7 -70°; C5 on C6 axial; C11 on C10 equatorial; S14 on C15 equatorial; C9 on C10 equatorial; C6 on C15 equatorial | 0.86 |
| 3 | N3-C4-C5-C6 -88°; C4-C5-C6-C7 -64°; C5 on C6 axial; C11 on C10 equatorial; S14 on C15 equatorial; C9 on C10 equatorial; C6 on C15 equatorial | 1.42 |
| 4 | N3-C4-C5-C6 37°; C4-C5-C6-C7 -147°; C5 on C6 axial; C11 on C10 equatorial; S14 on C15 equatorial; C9 on C10 equatorial; C6 on C15 equatorial | 2.20 |
| 5 | N3-C4-C5-C6 91°; C4-C5-C6-C7 49°; C5 on C6 axial; C11 on C10 equatorial; S14 on C15 equatorial; C9 on C10 equatorial; C6 on C15 equatorial | 2.58 |

**c1nnc(C[C@@H]2CSC[C@H]3CNCS[C@H]32)o1**

| conformer | shape | ΔE (kcal/mol) |
| --- | --- | --- |
| 1 | N3-C4-C5-C6 79°; C4-C5-C6-C7 179°; C5 on C6 axial; C11 on C10 equatorial; S14 on C15 axial; C9 on C10 axial; C6 on C15 equatorial | 0.00 |
| 2 | N3-C4-C5-C6 103°; C4-C5-C6-C7 -69°; C5 on C6 axial; C11 on C10 equatorial; S14 on C15 axial; C9 on C10 axial; C6 on C15 equatorial | 0.11 |
| 3 | N3-C4-C5-C6 -61°; C4-C5-C6-C7 -63°; C5 on C6 axial; C11 on C10 equatorial; S14 on C15 axial; C9 on C10 axial; C6 on C15 equatorial | 0.36 |
| 4 | N3-C4-C5-C6 91°; C4-C5-C6-C7 51°; C5 on C6 axial; C11 on C10 equatorial; S14 on C15 axial; C9 on C10 axial; C6 on C15 equatorial | 1.25 |
| 5 | N3-C4-C5-C6 -107°; C4-C5-C6-C7 177° | 3.68 |

**Cn1ncnc1CCNC(=O)c1ncccc1CN**

| conformer | shape | ΔE (kcal/mol) |
| --- | --- | --- |
| 1 | N5-C6-C7-C8 -65°; C6-C7-C8-N9 -51°; C7-C8-N9-C10 -66°; C8-N9-C10-O11 -2°; N9-C10-C12-N13 4°; hydrogen bond N19-H···O11 2.19 Å | 0.00 |
| 2 | N5-C6-C7-C8 96°; C6-C7-C8-N9 168°; C7-C8-N9-C10 -77°; C8-N9-C10-O11 1°; N9-C10-C12-N13 7°; hydrogen bond N19-H···O11 2.20 Å | 0.33 |
| 3 | N5-C6-C7-C8 96°; C6-C7-C8-N9 167°; C7-C8-N9-C10 -76°; C8-N9-C10-O11 -2°; N9-C10-C12-N13 -13°; hydrogen bond N19-H···O11 2.21 Å | 0.40 |
| 4 | N5-C6-C7-C8 102°; C6-C7-C8-N9 -50°; C7-C8-N9-C10 90°; C8-N9-C10-O11 11°; N9-C10-C12-N13 -10° | 1.11 |
| 5 | N5-C6-C7-C8 98°; C6-C7-C8-N9 168°; C7-C8-N9-C10 -76°; C8-N9-C10-O11 -2°; N9-C10-C12-N13 -9° | 1.25 |

**OCC[C@@H]1COOO1**

| conformer | shape | ΔE (kcal/mol) |
| --- | --- | --- |
| 1 | H9-O1-C2-C3 79°; O1-C2-C3-C4 -58°; C2-C3-C4-C5 69°; hydrogen bond O1-H···O6 2.19 Å | 0.00 |
| 2 | H9-O1-C2-C3 -179°; O1-C2-C3-C4 58°; C2-C3-C4-C5 -81° | 0.11 |
| 3 | H9-O1-C2-C3 -173°; O1-C2-C3-C4 64°; C2-C3-C4-C5 178° | 0.56 |
| 4 | H9-O1-C2-C3 55°; O1-C2-C3-C4 -76°; C2-C3-C4-C5 175°; hydrogen bond O1-H···O8 2.12 Å | 0.65 |